Tautomers (calculated, gas phase, 298.15 K, ±0.016 eV)

tautomer A: tautomer B, ΔH (A to B) (eV), ΔG (A to B) (eV)
- C1CC1C1CNN=N1: C1CC1C1CN=NN1, -0.045, -0.049
- C=C(C)C1CNN=N1: C=C(C)C1CN=NN1, -0.056, -0.046
- C=CC1CNN=N1: C=CC1CN=NN1, -0.044, -0.039
- CC#CC1CNN=N1: CC#CC1CN=NN1, -0.050, -0.048
- CC(C)C1CNN=N1: CC(C)C1CN=NN1, 0.009, 0.009
- CC1CNN=N1: CC1CN=NN1, -0.013, -0.005